# Calculated bonds broken and formed (isolated molecules, 298.15 K, bond dissociation enthalpies in kJ/mol, ±2 kJ/mol)

COC(=O)c1cocc1N(C)C + [H][H] -> CNC + COC(=O)c1ccoc1; broken N-C in COC(=O)c1cocc1N(C)C 420.0, H-H in [H][H] 435.4; formed N-H in CNC 392.6, C-H in COC(=O)c1ccoc1 507.8; ΔH 855.4 - 900.4 = -45.0 kJ/mol

COC(=O)c1cocc1S + ClCl -> COC(=O)c1coc(Cl)c1S + Cl; broken C-H in COC(=O)c1cocc1S 508.7, Cl-Cl in ClCl 242.0; formed C-Cl in COC(=O)c1coc(Cl)c1S 430.2, H-Cl in Cl 431.1; ΔH 750.7 - 861.3 = -110.6 kJ/mol

COC(=O)c1cocc1S(C)(=O)=O + CCl -> C + COC(=O)c1cocc1S(=O)(=O)CCl; broken H-C in COC(=O)c1cocc1S(C)(=O)=O 436.8, C-Cl in CCl 349.7; formed H-C in C 438.0, C-Cl in COC(=O)c1cocc1S(=O)(=O)CCl 346.2; ΔH 786.5 - 784.2 = 2.3 kJ/mol

COc1ccoc1 + ClCl -> Cl + COc1coc(Cl)c1; broken H-C in COc1ccoc1 499.5, Cl-Cl in ClCl 242.0; formed H-Cl in Cl 431.1, C-Cl in COc1coc(Cl)c1 422.4; ΔH 741.5 - 853.5 = -112.0 kJ/mol